Computed positions (Å), displacements from the relaxed shape (Å), forces (eV/Å, ±0.009) and work on the way back, half of force times distance (eV), a distorted molecule. Atoms in the order of the SMILES, hydrogens last

## COc1ccc([C@@H]2C[C@H]2OC)cc1

atom x y z dx dy dz Fx Fy Fz work
C1 -2.659 0.531 -4.152 -0.058 -0.044 -0.148 -0.682 21.402 2.256 0.618
O2 -1.222 1.177 -3.574 0.152 0.128 -0.087 -2.709 -2.100 0.306 0.354
C3 -0.819 0.633 -2.284 0.152 0.097 0.008 -15.158 -5.510 -6.056 1.443
C4 0.246 1.078 -1.911 -0.005 0.070 -0.100 5.628 -2.012 8.916 0.530
C5 0.660 0.511 -0.688 -0.086 -0.035 -0.083 5.125 0.277 4.658 0.419
C6 0.055 -0.460 0.277 0.014 -0.065 0.122 -0.283 1.929 -3.028 0.249
C7 0.454 -1.171 1.593 -0.150 -0.256 0.161 2.314 5.061 -4.233 1.162
C8 -0.279 -0.922 2.790 -0.032 0.049 0.106 6.808 -4.958 3.036 0.069
C9 0.891 -0.121 2.678 0.020 -0.129 0.091 -1.163 5.240 0.634 0.321
O10 1.986 -0.309 3.538 0.011 -0.066 0.144 -0.087 -0.443 -1.817 0.117
C11 3.131 0.224 2.877 -0.030 -0.033 0.063 3.536 0.015 0.968 0.023
C12 -1.130 -0.854 -0.265 0.045 -0.005 0.072 -2.780 2.075 -5.430 0.263
C13 -1.796 -0.398 -1.587 -0.106 -0.001 -0.035 16.734 6.322 6.931 1.011
H14 -2.879 1.231 -4.999 -0.136 0.142 -0.050 0.420 -1.640 0.561 0.159
H15 -3.400 0.706 -3.328 0.030 -0.101 0.006 0.496 0.582 -0.728 0.024
H16 -2.552 -0.292 -4.098 0.014 0.211 0.079 2.901 -18.974 -0.745 2.011
H17 0.820 1.644 -2.425 0.028 -0.093 -0.026 3.691 3.873 -3.163 0.087
H18 1.764 0.910 -0.317 0.071 -0.010 -0.079 -2.729 -0.964 -0.903 0.056
H19 1.359 -1.582 1.331 0.036 0.138 -0.012 1.541 -2.618 0.533 0.156
H20 -0.108 -1.718 3.440 -0.017 0.086 0.089 -0.569 -1.194 1.479 -0.019
H21 -1.139 -0.661 2.603 0.117 -0.069 -0.021 -8.583 3.178 -1.079 0.600
H22 0.541 1.068 2.672 -0.090 0.010 0.218 1.424 -2.921 -0.833 0.169
H23 3.100 1.387 2.949 -0.017 0.042 0.249 -0.245 -1.897 -1.170 0.183
H24 4.059 0.040 3.638 0.080 0.040 0.157 -2.112 -0.049 -1.843 0.230
H25 3.485 -0.327 1.768 0.149 -0.134 -0.064 -1.474 1.873 3.123 0.335
H26 -1.711 -1.509 0.220 0.028 0.065 -0.016 -2.050 -2.575 1.968 0.128
H27 -2.562 -0.701 -1.930 0.076 0.075 -0.030 -9.996 -3.971 -4.339 0.464

Sum of the work: 11.165 eV. Energy above the relaxed shape: 11.046 eV